Isomers, calculated (gas phase, 298.15 K):

C18H26O4 (±1.3 kJ/mol)

isomer,ΔH relative to the lowest isomer listed (kJ/mol)
COc1cc(OC[C@@H]2CC[C@H]3CCCCC[C@@H]3C2)oc1C=O,0.0
COc1cc(OC[C@@H]2CC[C@@H]3CCCCC[C@@H]3C2)oc1C=O,3.1
COc1cc(OC[C@@H]2CC[C@H]3CCCCC[C@H]3C2)oc1C=O,6.0
COc1cc(OC[C@@H]2CC[C@@H]3CCCCC[C@H]3C2)oc1C=O,6.7

C10H13F2N3S3 (±1.2 kJ/mol)

isomer,ΔH relative to the lowest isomer listed (kJ/mol)
FC(F)[C@@H]1S[C@@H]2NCC[C@@H](Sc3csnn3)C[C@@H]21,0.0
FC(F)[C@@H]1S[C@@H]2NCC[C@H](Sc3csnn3)C[C@H]21,6.4
FC(F)[C@@H]1S[C@@H]2NCC[C@@H](Sc3csnn3)C[C@H]21,8.8
FC(F)[C@@H]1S[C@H]2NCC[C@H](Sc3csnn3)C[C@@H]21,9.7

C8H7FO2S (±0.9 kJ/mol)

isomer,ΔH relative to the lowest isomer listed (kJ/mol)
O=C1OC[C@@H](F)[C@@H]1c1cccs1,0.0
O=C1OC[C@@H](F)[C@H]1c1cccs1,4.3

C16H28BrNOS (±4 kJ/mol)

isomer,ΔH relative to the lowest isomer listed (kJ/mol)
CCS[C@@]1(Br)CC[C@@H](OC)[C@@H]2[C@H]3CCCN[C@H]3CC[C@H]21,0.0
C=C[C@@H]1CCC[C@@H](Br)[C@H]1N(C)[C@@H]1CCC[C@@H](S)O[C@H]1C,108.2